Computed conformers (gas phase, atoms numbered as in the SMILES, hydrogens last, from a machine-learned potential, ±0.004 eV)

CCC[C@@H](N)C#N:

| conformer | shape | relative energy (eV) |
| --- | --- | --- |
| 1 | C1-C2-C3-C4 -179°; C2-C3-C4-N5 175°; C3-C4-N5-H16 63° | 0.000 |
| 2 | C1-C2-C3-C4 -61°; C2-C3-C4-N5 -180°; C3-C4-N5-H16 63° | 0.012 |
| 3 | C1-C2-C3-C4 61°; C2-C3-C4-N5 59°; C3-C4-N5-H16 -179° | 0.027 |
| 4 | C1-C2-C3-C4 -179°; C2-C3-C4-N5 178°; C3-C4-N5-H16 -63° | 0.066 |
| 5 | C1-C2-C3-C4 -179°; C2-C3-C4-N5 176°; C3-C4-N5-H16 60° | 0.075 |

C=CCC/C(O)=C/C:

| conformer | shape | relative energy (eV) |
| --- | --- | --- |
| 1 | C1-C2-C3-C4 117°; C2-C3-C4-C5 -63°; C3-C4-C5-O6 -60°; C4-C5-O6-H16 177° | 0.000 |
| 2 | C1-C2-C3-C4 120°; C2-C3-C4-C5 63°; C3-C4-C5-O6 62°; C4-C5-O6-H16 -179° | 0.000 |
| 3 | C1-C2-C3-C4 118°; C2-C3-C4-C5 177°; C3-C4-C5-O6 -64°; C4-C5-O6-H16 179° | 0.001 |
| 4 | C1-C2-C3-C4 119°; C2-C3-C4-C5 179°; C3-C4-C5-O6 180°; C4-C5-O6-H16 -180° | 0.026 |
| 5 | C1-C2-C3-C4 117°; C2-C3-C4-C5 179°; C3-C4-C5-O6 179°; C4-C5-O6-H16 -2° | 0.056 |

C=CCC/C(O)=C\C:

| conformer | shape | relative energy (eV) |
| --- | --- | --- |
| 1 | C1-C2-C3-C4 119°; C2-C3-C4-C5 66°; C3-C4-C5-O6 73°; C4-C5-O6-H16 -176° | 0.000 |
| 2 | C1-C2-C3-C4 -116°; C2-C3-C4-C5 -174°; C3-C4-C5-O6 74°; C4-C5-O6-H16 -177° | 0.007 |
| 3 | C1-C2-C3-C4 -115°; C2-C3-C4-C5 68°; C3-C4-C5-O6 70°; C4-C5-O6-H16 -176° | 0.007 |
| 4 | C1-C2-C3-C4 120°; C2-C3-C4-C5 -179°; C3-C4-C5-O6 73°; C4-C5-O6-H16 -177° | 0.015 |
| 5 | C1-C2-C3-C4 122°; C2-C3-C4-C5 -58°; C3-C4-C5-O6 95°; C4-C5-O6-H16 -174° | 0.042 |

FC(F)(F)c1ccc(/C=C/C=C/C=C\CCl)cc1:

| conformer | shape | relative energy (eV) |
| --- | --- | --- |
| 1 | F1-C2-C5-C6 151°; C7-C8-C9-C10 -8°; C9-C10-C11-C12 179°; C11-C12-C13-C14 179°; C13-C14-C15-Cl16 110° | 0.000 |
| 2 | F1-C2-C5-C6 -7°; C7-C8-C9-C10 -170°; C9-C10-C11-C12 179°; C11-C12-C13-C14 -38°; C13-C14-C15-Cl16 100° | 0.087 |
| 3 | F1-C2-C5-C6 74°; C7-C8-C9-C10 175°; C9-C10-C11-C12 179°; C11-C12-C13-C14 -40°; C13-C14-C15-Cl16 -133° | 0.132 |
| 4 | F1-C2-C5-C6 133°; C7-C8-C9-C10 14°; C9-C10-C11-C12 27°; C11-C12-C13-C14 179°; C13-C14-C15-Cl16 111° | 0.146 |
| 5 | F1-C2-C5-C6 109°; C7-C8-C9-C10 16°; C9-C10-C11-C12 28°; C11-C12-C13-C14 180°; C13-C14-C15-Cl16 106° | 0.147 |